# Acidities (computed, gas phase, 298.15 K, machine-learned potential, ±2 kJ/mol)

## N#Cc1ccc(NC(CCl)C(=O)O)cc1

| ion formed | atom | deprotonation enthalpy (kJ/mol) |
| --- | --- | --- |
| N#Cc1ccc(NC(CCl)C(=O)[O-])cc1 | O | 1332 |
| N#Cc1ccc([N-]C(CCl)C(=O)O)cc1 | N | 1373 |

## NC(=O)C(N)C(=O)O

| ion formed | atom | deprotonation enthalpy (kJ/mol) |
| --- | --- | --- |
| NC(=O)C(N)C(=O)[O-] | O | 1383 |
| NC(=O)[C-](N)C(=O)O | C | 1425 |

## NC(=O)C(NC1CC1)C(=O)O

| ion formed | atom | deprotonation enthalpy (kJ/mol) |
| --- | --- | --- |
| NC(=O)C(NC1CC1)C(=O)[O-] | O | 1404 |
| NC(=O)[C-](NC1CC1)C(=O)O | C | 1417 |

## NC(=O)C(NOc1ccccc1)C(=O)O

| ion formed | atom | deprotonation enthalpy (kJ/mol) |
| --- | --- | --- |
| NC(=O)C(NOc1ccccc1)C(=O)[O-] | O | 1375 |
| NC(=O)C([N-]Oc1ccccc1)C(=O)O | N | 1462 |

## NC(=O)NC(Oc1ccccc1)C(=O)O

| ion formed | atom | deprotonation enthalpy (kJ/mol) |
| --- | --- | --- |
| NC(=O)NC(Oc1ccccc1)C(=O)[O-] | O | 1368 |
| NC(=O)[N-]C(Oc1ccccc1)C(=O)O | N | 1393 |
| NC(=O)N[C-](Oc1ccccc1)C(=O)O | C | 1453 |

## NC(Br)C(=O)O

| ion formed | atom | deprotonation enthalpy (kJ/mol) |
| --- | --- | --- |
| NC(Br)C(=O)[O-] | O | 1388 |
| N[C-](Br)C(=O)O | C | 1518 |

## NC(C(=O)O)C(F)F

| ion formed | atom | deprotonation enthalpy (kJ/mol) |
| --- | --- | --- |
| NC(C(=O)[O-])C(F)F | O | 1392 |
| N[C-](C(=O)O)C(F)F | C | 1468 |

## NC(C(=O)O)C1CO1

| ion formed | atom | deprotonation enthalpy (kJ/mol) |
| --- | --- | --- |
| NC(C(=O)[O-])C1CO1 | O | 1406 |
| N[C-](C(=O)O)C1CO1 | C | 1507 |